# Conformers, calculated (gas phase, atoms numbered as in the SMILES, hydrogens last, ±0.004 eV)

## CC(C)(C)c1cc(Cl)nc(S(C)(=O)=O)n1

| conformer | shape | relative energy (eV) |
| --- | --- | --- |
| 1 | C1-C2-C5-C6 0°; N9-C10-S11-C12 1° | 0.000 |
| 2 | C1-C2-C5-C6 -1°; N9-C10-S11-C12 175° | 0.037 |
| 3 | C1-C2-C5-C6 -180°; N9-C10-S11-C12 -1° | 0.046 |

## C[P@](CNN)c1cnoc1C(F)(F)F

| conformer | shape | relative energy (eV) |
| --- | --- | --- |
| 1 | C1-P2-C3-N4 -52°; P2-C3-N4-N5 -178°; C3-N4-N5-H21 -84°; C1-P2-C6-C7 -12°; O9-C10-C11-F12 -163° | 0.000 |
| 2 | C1-P2-C3-N4 -180°; P2-C3-N4-N5 -71°; C3-N4-N5-H21 -33°; C1-P2-C6-C7 128°; O9-C10-C11-F12 -88° | 0.017 |
| 3 | C1-P2-C3-N4 -174°; P2-C3-N4-N5 -76°; C3-N4-N5-H21 -32°; C1-P2-C6-C7 7°; O9-C10-C11-F12 -52° | 0.018 |
| 4 | C1-P2-C3-N4 -45°; P2-C3-N4-N5 -177°; C3-N4-N5-H21 160°; C1-P2-C6-C7 106°; O9-C10-C11-F12 61° | 0.043 |
| 5 | C1-P2-C3-N4 79°; P2-C3-N4-N5 -176°; C3-N4-N5-H21 158°; C1-P2-C6-C7 -3°; O9-C10-C11-F12 57° | 0.045 |

## O=C(O)c1cccc(C(=O)OCO)c1

| conformer | shape | relative energy (eV) |
| --- | --- | --- |
| 1 | O1-C2-O3-H15 0°; O1-C2-C4-C5 0°; C7-C8-C9-O10 2°; C8-C9-O11-C12 179°; C9-O11-C12-O13 68°; hydrogen bond O13-H···O10 2.22 Å | 0.000 |
| 2 | O1-C2-O3-H15 0°; O1-C2-C4-C5 0°; C7-C8-C9-O10 176°; C8-C9-O11-C12 -179°; C9-O11-C12-O13 -68°; hydrogen bond O13-H···O10 2.22 Å | 0.005 |
| 3 | O1-C2-O3-H15 0°; O1-C2-C4-C5 -179°; C7-C8-C9-O10 -1°; C8-C9-O11-C12 178°; C9-O11-C12-O13 68°; hydrogen bond O13-H···O10 2.21 Å | 0.006 |
| 4 | O1-C2-O3-H15 0°; O1-C2-C4-C5 179°; C7-C8-C9-O10 178°; C8-C9-O11-C12 -178°; C9-O11-C12-O13 -68°; hydrogen bond O13-H···O10 2.21 Å | 0.018 |
| 5 | O1-C2-O3-H15 0°; O1-C2-C4-C5 0°; C7-C8-C9-O10 -2°; C8-C9-O11-C12 180°; C9-O11-C12-O13 180° | 0.153 |

## CC(C)c1ccnc(S(C)(=O)=O)c1

| conformer | shape | relative energy (eV) |
| --- | --- | --- |
| 1 | C1-C2-C4-C5 -55°; N7-C8-S9-C10 45° | 0.000 |
| 2 | C1-C2-C4-C5 78°; N7-C8-S9-C10 -44° | 0.005 |
| 3 | C1-C2-C4-C5 -118°; N7-C8-S9-C10 0° | 0.024 |
| 4 | C1-C2-C4-C5 -62°; N7-C8-S9-C10 0° | 0.028 |